Bond strengths, calculated (isolated molecules, 298.15 K, from a machine-learned potential, ±3 kJ/mol):

NC(Cl)C(=O)NCc1ccc(C(F)(F)F)cc1

bond: radicals formed; bond dissociation enthalpy (kJ/mol)
- C-Cl: N[CH]C(=O)NCc1ccc(C(F)(F)F)cc1 + chlorine atom ([Cl]); 289
- C-H: NC(Cl)C(=O)N[CH]c1ccc(C(F)(F)F)cc1 + hydrogen atom ([H]); 347
- C-N: amino radical ([NH2]) + O=C([CH]Cl)NCc1ccc(C(F)(F)F)cc1; 350
- C-C: N[CH]Cl + O=[C]NCc1ccc(C(F)(F)F)cc1; 350
- C-H: N[C](Cl)C(=O)NCc1ccc(C(F)(F)F)cc1 + hydrogen atom ([H]); 353
- C-N: [NH]C(=O)C(N)Cl + [CH2]c1ccc(C(F)(F)F)cc1; 356
- C-C: [CH2]NC(=O)C(N)Cl + FC(F)(F)c1cc[c]cc1; 406
- C-N: NC(Cl)[C]=O + [NH]Cc1ccc(C(F)(F)F)cc1; 419
- N-H: [NH]C(Cl)C(=O)NCc1ccc(C(F)(F)F)cc1 + hydrogen atom ([H]); 437
- N-H: NC(Cl)C(=O)[N]Cc1ccc(C(F)(F)F)cc1 + hydrogen atom ([H]); 454
- C-C: NC(Cl)C(=O)NCc1cc[c]cc1 + F[C](F)F; 463
- C-H: NC(Cl)C(=O)NCc1[c]cc(C(F)(F)F)cc1 + hydrogen atom ([H]); 473
- C-H: NC(Cl)C(=O)NCc1c[c]c(C(F)(F)F)cc1 + hydrogen atom ([H]); 477
- C-F: NC(Cl)C(=O)NCc1ccc([C](F)F)cc1 + fluorine atom ([F]); 498

COP(OC)OCOc1ccccc1

- C-O: methyl radical ([CH3]) + COP([O])OCOc1ccccc1; 248
- C-O: COP([O])OC + [CH2]Oc1ccccc1; 260
- C-O: [CH2]OP(OC)OC + phenoxy radical ([O]c1ccccc1); 296
- O-P: methoxy radical (C[O]) + CO[P]OCOc1ccccc1; 399
- O-P: CO[P]OC + [O]COc1ccccc1; 400
- C-H: COP(OC)O[CH]Oc1ccccc1 + hydrogen atom ([H]); 412
- C-H: [CH2]OP(OC)OCOc1ccccc1 + hydrogen atom ([H]); 416
- C-O: COP(OC)OC[O] + phenyl radical ([c]1ccccc1); 421
- C-H: COP(OC)OCOc1c[c]ccc1 + hydrogen atom ([H]); 472
- C-H: COP(OC)OCOc1cc[c]cc1 + hydrogen atom ([H]); 476
- C-H: COP(OC)OCOc1[c]cccc1 + hydrogen atom ([H]); 478

CC(=O)C=CN(C(=O)n1ncnn1)c1sncc1F

- C-N: CC(=O)C=C[N]c1sncc1F + O=[C]n1ncnn1; 296
- C-N: [CH]=CC(C)=O + O=C([N]c1sncc1F)n1ncnn1; 350
- C-C: methyl radical ([CH3]) + O=[C]C=CN(C(=O)n1ncnn1)c1sncc1F; 355
- C-N: CC(=O)C=C[N]C(=O)n1ncnn1 + Fc1[c]snc1; 376
- C-N: CC(=O)C=CN([C]=O)c1sncc1F + C1=N[N]N=N1; 392
- C-H: [CH2]C(=O)C=CN(C(=O)n1ncnn1)c1sncc1F + hydrogen atom ([H]); 408
- C-C: acetyl radical (C[C]=O) + [CH]=CN(C(=O)n1ncnn1)c1sncc1F; 414
- C-H: CC(=O)C=[C]N(C(=O)n1ncnn1)c1sncc1F + hydrogen atom ([H]); 467
- C-H: CC(=O)C=CN(C(=O)n1ncnn1)c1sn[c]c1F + hydrogen atom ([H]); 470
- C-H: CC(=O)[C]=CN(C(=O)n1ncnn1)c1sncc1F + hydrogen atom ([H]); 472
- C-H: CC(=O)C=CN(C(=O)n1n[c]nn1)c1sncc1F + hydrogen atom ([H]); 511
- C-F: CC(=O)C=CN(C(=O)n1ncnn1)c1[c]cns1 + fluorine atom ([F]); 522